# Calculated conformers of O=C[C@H]1CC[C@H](Br)C[C@@H](Nc2ccnnc2)CN1 (gas phase, atoms numbered as in the SMILES, hydrogens last, ±0.1 kcal/mol)

conformer: shape, relative energy (kcal/mol)
1: O1-C2-C3-C4 -131°; C8-C9-N10-C11 -157°; C9-N10-C11-C12 -155°; hydrogen bond N18-H···O1 2.14 Å, 0.00
2: O1-C2-C3-C4 -131°; C8-C9-N10-C11 -83°; C9-N10-C11-C12 -22°; hydrogen bond N18-H···O1 2.12 Å, 0.03
3: O1-C2-C3-C4 -132°; C8-C9-N10-C11 -160°; C9-N10-C11-C12 15°; hydrogen bond N18-H···O1 2.11 Å, 0.09
4: O1-C2-C3-C4 -128°; C8-C9-N10-C11 -84°; C9-N10-C11-C12 12°, 0.68
5: O1-C2-C3-C4 -138°; C8-C9-N10-C11 -73°; C9-N10-C11-C12 -17°, 1.08